# Computed geometry and vibrations (isolated molecules, Å, at the energy minimum)

## COCC#CC=O, C5H6O2

Vibrational wavenumbers, cm⁻¹: 42, 78, 108, 176, 183, 249, 359, 389, 505, 629, 826, 948, 996, 1023, 1136, 1163, 1187, 1226, 1318, 1391, 1418, 1476, 1486, 1501, 1517, 1727, 2277, 2990, 3005, 3007, 3070, 3111, 3155
Zero-point energy: 62.4 kcal/mol
Entropy at 298.15 K (vibrations below 60 cm^-1 counted as 60): 375.5 J/(mol K)
Rotational constants (GHz): 9.344, 1.003, 0.937

13
COCC#CC=O
C 0.076 -0.177 -2.118
C 0.020 -0.286 0.801
C 0.056 -1.417 -0.133
C -0.056 1.760 2.491
O 0.745 -1.138 -1.325
H -0.934 -0.515 -2.368
H -0.974 -1.728 -0.342
O -0.597 1.734 3.572
H 0.654 -0.062 -3.028
H 0.456 2.662 2.129
H 0.571 -2.251 0.339
H 0.011 0.785 -1.604
C -0.028 0.633 1.586

## CCc1cncc(S)c1, C7H9NS

Vibrational wavenumbers, cm⁻¹: 33, 115, 123, 186, 194, 251, 305, 376, 419, 454, 521, 597, 684, 725, 791, 874, 888, 929, 939, 953, 997, 1041, 1079, 1094, 1136, 1186, 1246, 1262, 1294, 1350, 1366, 1414, 1460, 1472, 1496, 1505, 1515, 1603, 1631, 2713, 3040, 3046, 3087, 3120, 3123, 3160, 3163, 3166
Zero-point energy: 90.2 kcal/mol
Entropy at 298.15 K (vibrations below 60 cm^-1 counted as 60): 396.0 J/(mol K)
Rotational constants (GHz): 2.476, 0.881, 0.685

18
CCc1cncc(S)c1
H -0.820 0.761 -2.368
H 0.049 -0.643 4.257
C -0.980 -1.239 1.872
C 0.194 0.574 0.847
C -1.211 -0.909 -0.373
H -1.671 -1.235 -1.299
C 1.307 0.443 -2.230
C -0.361 0.195 -0.371
C -0.115 -0.150 1.994
C -0.021 0.918 -1.643
N -1.519 -1.615 0.716
S 0.585 0.344 3.532
H 2.118 0.591 -1.519
H 1.548 0.989 -3.141
H 0.857 1.429 0.901
H 1.263 -0.619 -2.469
H 0.026 1.990 -1.449
H -1.249 -1.824 2.743

## C#C/C=C\C(=C)c1ccncc1, C11H9N

Vibrational wavenumbers, cm⁻¹: 40, 52, 86, 143, 179, 240, 262, 335, 384, 392, 438, 500, 553, 634, 646, 647, 679, 702, 740, 751, 772, 803, 849, 888, 899, 926, 980, 985, 1002, 1006, 1008, 1090, 1104, 1148, 1239, 1245, 1253, 1346, 1363, 1422, 1440, 1458, 1532, 1596, 1622, 1646, 1665, 2153, 3149, 3160, 3171, 3173, 3178, 3198, 3200, 3244, 3458
Zero-point energy: 102.6 kcal/mol
Entropy at 298.15 K (vibrations below 60 cm^-1 counted as 60): 427.5 J/(mol K)
Rotational constants (GHz): 1.355, 0.883, 0.639

21
C#C/C=C\C(=C)c1ccncc1
C 0.820 -0.016 -1.254
C 1.447 0.762 -2.153
H 1.447 -1.838 -2.220
C -0.609 2.212 1.430
N -1.874 1.804 1.551
H 1.305 1.833 -2.160
C 1.029 -1.463 -1.294
C -1.420 0.166 -0.150
C 0.815 -2.372 -0.321
H -1.789 -0.653 -0.751
C -2.257 0.798 0.757
H 1.320 2.019 0.502
H 2.104 0.333 -2.897
C -0.010 -1.985 2.145
H -0.340 -1.829 3.143
H 1.048 -3.405 -0.542
C -0.101 0.597 -0.268
C 0.304 1.653 0.544
H -3.286 0.480 0.859
C 0.354 -2.123 1.002
H -0.309 3.026 2.077

## CC[C@]1(NO)N(C(=O)NCO)[C@@]1(C)N(C)C(C)=O, C10H20N4O4

Vibrational wavenumbers, cm⁻¹: 50, 53, 58, 72, 85, 90, 100, 113, 118, 124, 135, 157, 186, 191, 210, 214, 228, 247, 270, 290, 333, 346, 353, 361, 376, 422, 451, 491, 521, 541, 544, 580, 584, 611, 668, 690, 733, 786, 804, 811, 854, 866, 897, 966, 969, 1008, 1020, 1039, 1060, 1060, 1080, 1091, 1104, 1111, 1150, 1151, 1173, 1175, 1212, 1263, 1290, 1301, 1322, 1327, 1358, 1375, 1385, 1412, 1416, 1418, 1421, 1431, 1447, 1467, 1479, 1487, 1494, 1496, 1502, 1504, 1507, 1508, 1512, 1523, 1526, 1540, 1731, 1740, 3030, 3051, 3052, 3059, 3063, 3073, 3105, 3122, 3123, 3129, 3138, 3141, 3149, 3162, 3165, 3174, 3504, 3604, 3797, 3833
Zero-point energy: 201.1 kcal/mol
Entropy at 298.15 K (vibrations below 60 cm^-1 counted as 60): 623.7 J/(mol K)
Rotational constants (GHz): 0.645, 0.291, 0.254

38
CC[C@]1(NO)N(C(=O)NCO)[C@@]1(C)N(C)C(C)=O
C 1.419 -0.696 2.756
H 1.450 0.391 2.808
H -1.625 1.060 -1.892
H 1.050 2.350 -0.660
H 2.304 -3.513 -2.731
N -1.358 1.360 0.136
N -0.042 -0.426 -0.768
H -3.212 3.056 2.332
H 3.073 -1.910 -2.759
H 2.163 -0.847 0.729
C 1.092 1.675 0.193
H -1.283 -3.177 1.414
N -1.140 -1.293 1.230
H 1.301 -2.262 1.268
C -1.755 1.906 1.332
H -2.865 3.636 0.691
C 2.129 -2.447 -2.841
H 1.013 2.244 1.116
H -1.402 2.763 -1.456
H 0.558 -1.022 3.335
O 1.497 0.157 -2.384
C 0.978 -0.692 -1.679
H 1.516 -1.298 -4.236
N 1.283 -2.018 -1.755
C 1.304 -1.172 1.314
O -1.214 -2.612 0.642
O -1.137 1.690 2.360
H -2.936 1.945 -1.112
H 0.601 -2.653 -1.374
C -0.064 0.711 0.123
H -1.948 -0.817 0.845
C -1.858 1.820 -1.151
H 2.051 1.169 0.160
H 2.322 -1.094 3.216
C -3.004 2.752 1.312
O 1.558 -2.251 -4.109
H -3.853 2.197 0.917
C 0.030 -0.682 0.675

## C#C/C=C/C=N/NC(C)=O, C7H8N2O

Vibrational wavenumbers, cm⁻¹: 50, 67, 99, 128, 129, 161, 238, 252, 348, 352, 423, 471, 523, 539, 597, 613, 627, 636, 660, 844, 866, 938, 989, 1025, 1034, 1064, 1177, 1196, 1268, 1313, 1340, 1355, 1414, 1472, 1483, 1508, 1625, 1663, 1772, 2156, 3065, 3067, 3141, 3161, 3182, 3198, 3461, 3523
Zero-point energy: 86.1 kcal/mol
Entropy at 298.15 K (vibrations below 60 cm^-1 counted as 60): 431.8 J/(mol K)
Rotational constants (GHz): 6.714, 0.392, 0.371

18
C#C/C=C/C=N/NC(C)=O
C -1.317 1.522 2.437
C 0.363 -1.380 -2.474
O -2.318 1.967 2.959
C -0.565 -0.206 -0.545
H 1.515 -0.719 -0.828
C 0.534 -0.784 -1.278
H -1.568 -0.261 -0.973
C 0.061 1.614 3.024
H 0.727 2.140 2.344
H -0.013 2.142 3.968
H -0.627 -1.435 -2.911
H -2.348 0.818 0.819
H 3.103 -2.880 -4.437
N -0.346 0.360 0.588
H 0.475 0.620 3.175
C 1.427 -1.953 -3.219
C 2.316 -2.447 -3.871
N -1.420 0.882 1.221